# Conformers, calculated (isolated molecules, atoms numbered as in the SMILES, hydrogens last, from a machine-learned potential, ±0.1 kcal/mol)

## O=C(Nc1nnc2c(n1)SCC2)[C@H]1O[C@@H](O)[C@@H]1Cl

conformer: shape, relative energy (kcal/mol)
1: O1-C2-N3-C4 -164°; C2-N3-C4-N5 -175°; O1-C2-C13-O14 -22°; O14-C15-O16-H26 37°; hydrogen bond O16-H···O1 2.08 Å, 0.00
2: O1-C2-N3-C4 157°; C2-N3-C4-N5 -15°; O1-C2-C13-O14 151°; O14-C15-O16-H26 59°; hydrogen bond O16-H···N5 2.19 Å; hydrogen bond O16-H···N6 2.19 Å, 0.41
3: O1-C2-N3-C4 -164°; C2-N3-C4-N5 8°; O1-C2-C13-O14 -25°; O14-C15-O16-H26 39°; hydrogen bond O16-H···O1 2.07 Å, 0.61
4: O1-C2-N3-C4 158°; C2-N3-C4-N5 -15°; O1-C2-C13-O14 150°; O14-C15-O16-H26 59°; hydrogen bond O16-H···N5 2.15 Å; hydrogen bond O16-H···N6 2.23 Å, 0.63
5: O1-C2-N3-C4 -2°; C2-N3-C4-N5 -173°; O1-C2-C13-O14 176°; O14-C15-O16-H26 -85°; hydrogen bond N3-H···O14 2.10 Å, 2.00

## O=C(Nc1nnc2cncnc2n1)c1ccncc1

1: O1-C2-N3-C4 148°; C2-N3-C4-N5 -176°; O1-C2-C14-C15 -36°, 0.00
2: O1-C2-N3-C4 -2°; C2-N3-C4-N5 168°; O1-C2-C14-C15 157°, 0.26
3: O1-C2-N3-C4 150°; C2-N3-C4-N5 -10°; O1-C2-C14-C15 -37°, 0.99
4: O1-C2-N3-C4 5°; C2-N3-C4-N5 34°; O1-C2-C14-C15 20°, 1.10

## O=C(Nc1nnc2ncccc2n1)OC(=O)[C@H]1CCCS1

1: O1-C2-N3-C4 -4°; C2-N3-C4-N5 -178°; O1-C2-O14-C15 -35°; C2-O14-C15-O16 -27°; O14-C15-C17-C18 172°, 0.00
2: O1-C2-N3-C4 169°; C2-N3-C4-N5 170°; O1-C2-O14-C15 -78°; C2-O14-C15-O16 -10°; O14-C15-C17-C18 -8°, 0.50
3: O1-C2-N3-C4 0°; C2-N3-C4-N5 31°; O1-C2-O14-C15 167°; C2-O14-C15-O16 6°; O14-C15-C17-C18 -29°; hydrogen bond N3-H···O16 1.83 Å, 2.01
4: O1-C2-N3-C4 -1°; C2-N3-C4-N5 180°; O1-C2-O14-C15 176°; C2-O14-C15-O16 3°; O14-C15-C17-C18 62°; hydrogen bond N3-H···O16 1.83 Å, 2.05
5: O1-C2-N3-C4 2°; C2-N3-C4-N5 30°; O1-C2-O14-C15 162°; C2-O14-C15-O16 -5°; O14-C15-C17-C18 159°; hydrogen bond N3-H···O16 1.86 Å, 2.23

## O=C(Nc1nnc[nH]1)[C@H]1CCC[C@H](S(=O)(=O)Cc2nnno2)C1

1: O1-C2-N3-C4 1°; C2-N3-C4-N5 179°; O1-C2-C9-C10 -68°; C12-C13-S14-O15 -178°; C13-S14-C17-C18 69°; C2 on C9 equatorial; S14 on C13 axial; hydrogen bond N8-H···O1 2.07 Å, 0.00
2: O1-C2-N3-C4 1°; C2-N3-C4-N5 178°; O1-C2-C9-C10 -102°; C12-C13-S14-O15 -51°; C13-S14-C17-C18 64°; C2 on C9 axial; S14 on C13 equatorial; hydrogen bond N8-H···O1 2.09 Å, 0.76
3: O1-C2-N3-C4 3°; C2-N3-C4-N5 177°; O1-C2-C9-C10 -107°; C12-C13-S14-O15 -47°; C13-S14-C17-C18 -91°; C2 on C9 axial; S14 on C13 equatorial; hydrogen bond N8-H···O1 2.09 Å, 1.03
4: O1-C2-N3-C4 1°; C2-N3-C4-N5 178°; O1-C2-C9-C10 -112°; C12-C13-S14-O15 168°; C13-S14-C17-C18 56°; C2 on C9 axial; S14 on C13 equatorial; hydrogen bond N8-H···O1 2.09 Å, 1.10
5: O1-C2-N3-C4 1°; C2-N3-C4-N5 180°; O1-C2-C9-C10 -120°; C12-C13-S14-O15 61°; C13-S14-C17-C18 -161°; C2 on C9 axial; S14 on C13 equatorial; hydrogen bond N8-H···O1 2.10 Å, 1.94

## O=C(Nc1nnc[nH]1)[C@H]1CCC[C@@H](S(=O)(=O)Cc2nnno2)C1

1: O1-C2-N3-C4 2°; C2-N3-C4-N5 178°; O1-C2-C9-C10 -86°; C12-C13-S14-O15 -68°; C13-S14-C17-C18 62°; C2 on C9 equatorial; S14 on C13 equatorial; hydrogen bond N8-H···O1 2.08 Å, 0.00
2: O1-C2-N3-C4 3°; C2-N3-C4-N5 177°; O1-C2-C9-C10 -92°; C12-C13-S14-O15 67°; C13-S14-C17-C18 62°; C2 on C9 equatorial; S14 on C13 equatorial; hydrogen bond N8-H···O1 2.08 Å, 0.03
3: O1-C2-N3-C4 0°; C2-N3-C4-N5 179°; O1-C2-C9-C10 -78°; C12-C13-S14-O15 166°; C13-S14-C17-C18 57°; C2 on C9 equatorial; S14 on C13 equatorial; hydrogen bond N8-H···O1 2.07 Å, 1.55
4: O1-C2-N3-C4 -2°; C2-N3-C4-N5 -179°; O1-C2-C9-C10 -50°; C12-C13-S14-O15 55°; C13-S14-C17-C18 -66°; C2 on C9 equatorial; S14 on C13 equatorial; hydrogen bond N8-H···O1 2.08 Å, 1.89
5: O1-C2-N3-C4 0°; C2-N3-C4-N5 179°; O1-C2-C9-C10 -67°; C12-C13-S14-O15 -59°; C13-S14-C17-C18 -89°; C2 on C9 equatorial; S14 on C13 equatorial; hydrogen bond N8-H···O1 2.08 Å, 2.14

## O=C(Nc1nnc[nH]1)[C@H]1CCCNC1

1: O1-C2-N3-C4 1°; C2-N3-C4-N5 180°; O1-C2-C9-C10 -57°; C2 on C9 equatorial; hydrogen bond N8-H···O1 2.06 Å, 0.00
2: O1-C2-N3-C4 2°; C2-N3-C4-N5 178°; O1-C2-C9-C10 -111°; C2 on C9 axial; hydrogen bond N8-H···O1 2.08 Å, 0.70
3: O1-C2-N3-C4 0°; C2-N3-C4-N5 179°; O1-C2-C9-C10 -56°; C2 on C9 equatorial; hydrogen bond N8-H···O1 2.06 Å, 0.71
4: O1-C2-N3-C4 -1°; C2-N3-C4-N5 -180°; O1-C2-C9-C10 102°; hydrogen bond N3-H···N13 2.07 Å; hydrogen bond N8-H···O1 2.06 Å, 2.23
5: O1-C2-N3-C4 -1°; C2-N3-C4-N5 -179°; O1-C2-C9-C10 -50°; hydrogen bond N8-H···O1 2.07 Å, 5.32